**Calculated geometry (isolated molecules, Å, at the energy minimum)**

COC(=O)[C@@H](O)/C=C/C(=O)CCO, C8H12O5:

25
C8H12O5
C 2.46 0.57 -3.64
O 2.20 0.88 -2.26
C 1.17 1.70 -2.05
O 0.49 2.18 -2.92
C 0.93 1.97 -0.58
O -0.12 2.88 -0.44
C 0.67 0.68 0.15
C -0.46 0.41 0.78
C -0.65 -0.89 1.49
O 0.22 -1.75 1.50
C -1.97 -1.09 2.19
C -2.04 -2.40 2.95
O -1.92 -3.52 2.10
H 3.29 -0.12 -3.63
H 2.71 1.48 -4.18
H 1.58 0.12 -4.08
H 1.86 2.40 -0.18
H -0.43 3.07 -1.33
H 1.47 -0.06 0.14
H -1.27 1.13 0.81
H -2.76 -1.05 1.43
H -2.14 -0.23 2.85
H -1.26 -2.41 3.72
H -3.00 -2.48 3.45
H -1.03 -3.48 1.74

Rotational constants (GHz): 1.596, 0.302, 0.272

O=C(CC1CC1)[C@@H]1CCCCS1, C10H16OS:

28
C10H16OS
O -1.40 -0.62 2.13
C -0.61 -0.76 1.23
C 0.46 -1.83 1.27
C 1.84 -1.30 0.98
C 3.01 -1.87 1.72
C 2.53 -0.48 2.04
C -0.64 0.17 0.02
C -1.77 1.18 0.09
C -1.75 2.15 -1.08
C -1.89 1.47 -2.43
C -0.76 0.48 -2.69
S -0.73 -0.86 -1.48
H 0.20 -2.61 0.55
H 0.42 -2.27 2.27
H 2.02 -1.01 -0.05
H 2.81 -2.65 2.44
H 3.95 -1.97 1.18
H 2.01 -0.34 2.97
H 3.15 0.35 1.73
H 0.33 0.69 -0.01
H -1.69 1.72 1.03
H -2.72 0.63 0.12
H -0.82 2.72 -1.06
H -2.56 2.88 -0.96
H -1.88 2.22 -3.23
H -2.84 0.94 -2.49
H -0.86 -0.01 -3.65
H 0.21 0.99 -2.67

Rotational constants (GHz): 1.431, 0.486, 0.438

C#CCc1ccc(CC#C)[nH]1, C10H9N:

20
C10H9N
C -2.39 0.42 -2.47
C -1.30 0.91 -2.31
C 0.01 1.50 -2.04
C 0.69 0.89 -0.85
C 2.01 0.87 -0.48
C 2.09 0.17 0.76
C 0.82 -0.21 1.10
C 0.30 -0.94 2.31
C -0.85 -1.79 2.00
C -1.81 -2.45 1.72
N -0.03 0.24 0.12
H -3.35 -0.01 -2.65
H 0.65 1.37 -2.92
H -0.12 2.57 -1.90
H 2.82 1.30 -1.04
H 2.98 -0.03 1.33
H 1.11 -1.54 2.72
H 0.01 -0.23 3.08
H -2.65 -3.06 1.48
H -1.00 0.00 0.05

Rotational constants (GHz): 1.470, 0.889, 0.567

CC(C)c1cccnc1C1CCC1, C12H17N:

30
C12H17N
C -0.34 2.57 0.07
C 0.48 1.45 0.72
C 1.66 2.02 1.51
C 0.92 0.44 -0.32
C 1.89 0.78 -1.25
C 2.28 -0.13 -2.22
C 1.67 -1.38 -2.22
N 0.73 -1.73 -1.34
C 0.35 -0.84 -0.41
C -0.73 -1.29 0.53
C -2.14 -0.65 0.41
C -2.73 -2.04 0.76
C -1.39 -2.66 0.33
H 0.27 3.12 -0.64
H -1.20 2.17 -0.45
H -0.69 3.28 0.83
H -0.17 0.94 1.44
H 2.33 2.58 0.85
H 2.23 1.23 1.98
H 1.30 2.70 2.28
H 2.35 1.76 -1.22
H 3.03 0.11 -2.95
H 1.94 -2.13 -2.95
H -0.39 -1.19 1.57
H -2.35 -0.39 -0.63
H -2.39 0.19 1.05
H -2.89 -2.13 1.84
H -3.63 -2.35 0.24
H -1.00 -3.50 0.90
H -1.39 -2.92 -0.72

Rotational constants (GHz): 1.020, 0.700, 0.471

NCN(Cc1ccccc1)C(=O)O, C9H12N2O2:

25
C9H12N2O2
N -1.79 -0.90 1.21
C -1.86 0.54 1.13
N -0.58 1.26 1.09
C -0.00 1.58 -0.21
C 0.45 0.35 -0.95
C 1.60 -0.33 -0.53
C 2.00 -1.49 -1.18
C 1.27 -1.99 -2.25
C 0.13 -1.32 -2.68
C -0.27 -0.15 -2.03
C 0.21 1.34 2.18
O 1.35 1.77 2.21
O -0.41 0.89 3.30
H -1.25 -1.28 0.45
H -1.36 -1.18 2.08
H -2.43 0.90 1.97
H -2.38 0.81 0.22
H 0.83 2.25 -0.03
H -0.76 2.11 -0.79
H 2.17 0.06 0.30
H 2.89 -2.01 -0.85
H 1.58 -2.89 -2.75
H -0.45 -1.69 -3.51
H -1.16 0.37 -2.36
H 0.23 1.02 4.00

Rotational constants (GHz): 1.456, 0.540, 0.484

C=C[C@@H](O/C=C/F)c1ccccc1, C11H11FO:

24
C11H11FO
C 0.26 -1.89 2.76
C -0.40 -1.63 1.63
C -0.58 -0.27 1.02
O 0.09 0.67 1.85
C -0.20 1.98 1.64
C -0.98 2.50 0.69
F -1.17 3.83 0.67
C -0.05 -0.26 -0.40
C -0.93 -0.43 -1.47
C -0.44 -0.47 -2.77
C 0.92 -0.34 -3.01
C 1.80 -0.16 -1.94
C 1.31 -0.13 -0.64
H 0.71 -1.10 3.33
H 0.35 -2.90 3.11
H -0.85 -2.43 1.06
H -1.65 -0.02 1.01
H 0.29 2.63 2.35
H -1.50 1.98 -0.10
H -1.99 -0.53 -1.28
H -1.12 -0.60 -3.60
H 1.30 -0.36 -4.02
H 2.86 -0.05 -2.12
H 1.98 0.00 0.20

Rotational constants (GHz): 0.875, 0.669, 0.453